## Calculated electron affinities of radicals (isolated molecules, 298.15 K, from a machine-learned potential, ±3 kJ/mol)

| radical | anion | electron affinity (kJ/mol) |
| --- | --- | --- |
| CP([CH]C(=O)O)c1nncc2ncc(Cl)nc12 | CP([CH-]C(=O)O)c1nncc2ncc(Cl)nc12 | 227 |
| CP(CC([O])=O)c1nncc2ncc(Cl)nc12 | CP(CC(=O)[O-])c1nncc2ncc(Cl)nc12 | 374 |